Tautomeric equilibria, calculated (gas phase, 298.15 K, ±0.02 eV)

| tautomer A | tautomer B | ΔH (A to B) (eV) | ΔG (A to B) (eV) |
| --- | --- | --- | --- |
| CC=c1ncccc1=C(O)O | CCc1ncccc1C(=O)O | -1.806 | -1.792 |
| CC=C1N=CC=CC1C(=O)O | CCc1ncccc1C(=O)O | -1.321 | -1.284 |
| CC=C1NC=CC=C1C(=O)O | CCc1ncccc1C(=O)O | -0.870 | -0.845 |
| CC(N=O)N1CCCO1 | CC(=NO)N1CCCO1 | -0.884 | -0.885 |
| CC(=O)NCN=C(O)c1ccccc1 | CC(=O)NCNC(=O)c1ccccc1 | -0.744 | -0.711 |
| C=C(O)NCNC(=O)c1ccccc1 | CC(=O)NCNC(=O)c1ccccc1 | -1.132 | -1.158 |
| CC(O)=NCNC(=O)c1ccccc1 | CC(=O)NCNC(=O)c1ccccc1 | -0.661 | -0.683 |
| C=C(O)NCN=C(O)c1ccccc1 | CC(=O)NCNC(=O)c1ccccc1 | -1.665 | -1.720 |